# Electron affinities of radicals, calculated (gas phase, 298.15 K, ±0.02 eV)

radical	anion	electron affinity (eV)
[C]#CCN=CCc1ccccc1	[C-]#CCN=CCc1ccccc1	3.211